# Geometry, computed (isolated molecules, Å, at the energy minimum)

52
C18H30N2OS
N 2.340 -1.356 1.102
H 3.587 -2.928 0.760
H -3.072 -0.012 3.406
H -3.815 -0.183 -1.281
H -5.343 1.491 0.774
C 2.705 -2.491 0.279
H 4.717 0.970 -1.515
C -2.627 1.912 1.016
H 4.396 -3.730 -1.272
N 3.565 -3.391 -1.750
C -2.121 2.056 -0.416
C 1.435 0.400 -0.456
H 2.317 -1.772 -1.721
C -3.375 1.923 -1.307
H 1.647 -4.284 0.951
C -1.893 1.629 2.345
H 0.605 2.248 -1.206
O -1.274 -0.052 -1.177
C 1.679 -3.617 0.092
C 4.290 -1.086 -1.150
H -3.071 1.862 -2.354
H -1.069 0.928 2.213
C -3.437 0.643 1.261
H 0.976 0.073 1.604
H 2.791 2.048 -0.733
C 3.827 0.340 -1.451
C -3.181 0.862 2.768
H -3.937 2.855 -1.196
H 0.285 -1.135 0.526
H 0.397 2.053 0.515
H 0.683 -3.221 -0.101
H -3.911 1.546 3.202
H -2.828 -0.212 0.947
C 0.382 1.504 -0.432
H -5.198 0.841 -1.628
C -4.314 0.743 -0.996
S 2.270 -4.493 -1.403
H 1.271 -0.147 -1.385
C -4.727 0.635 0.481
H -1.563 2.472 2.948
C -1.036 1.046 -0.717
C 2.856 0.992 -0.462
C 3.171 -2.120 -1.136
H 2.248 -1.652 2.063
H -3.298 2.759 1.201
C 1.187 -0.547 0.729
H 3.371 0.353 -2.446
H 5.007 -1.374 -1.922
H 3.275 0.948 0.545
H -1.684 3.049 -0.562
H -5.319 -0.268 0.638
H 4.813 -1.107 -0.191

Structure: O=C(C[C@H]1CCC[C@H]2NSC[C@@H]2NC1)[C@H]1CCC[C@@H]2CC[C@H]21

52
C18H30N2OS
H -0.141 2.443 -1.629
O 2.796 1.504 -1.011
C 1.313 -2.420 -2.311
N -2.511 -1.000 3.624
H 3.115 -2.468 -3.474
C 1.512 -3.273 -1.040
H -2.174 2.200 -0.404
C 1.676 -1.205 -1.467
H 0.074 -0.500 2.116
C -2.587 0.747 1.996
H 0.542 2.518 2.139
H 2.767 -1.155 -1.389
H 0.116 0.085 -2.194
H -4.717 1.023 2.215
N -2.391 2.148 1.666
H 2.945 0.275 -3.308
C 1.875 0.139 -3.476
H 0.580 -1.175 -4.593
H -1.972 0.117 1.347
H -4.282 -0.008 0.834
H 0.233 -2.380 -2.500
H -1.873 -1.560 3.065
C 0.320 0.424 2.649
H -0.462 0.139 4.642
C -0.260 1.599 0.357
H -1.334 3.458 0.480
H 1.528 1.015 -4.029
C -1.573 2.392 0.490
S -4.104 -1.203 2.956
H -1.995 2.633 2.459
H 1.764 -3.284 -4.265
C 1.165 -1.984 -0.235
H 1.658 -1.819 0.720
C -2.174 0.410 3.428
C -4.030 0.261 1.858
C 0.595 1.548 1.631
H 2.560 -3.540 -0.898
C -0.712 0.711 3.747
H 0.987 3.173 -0.465
H -2.814 0.977 4.113
C 2.034 -2.434 -3.636
H -0.493 0.571 0.062
H 1.634 1.440 1.315
C 1.205 0.097 -2.083
H 0.887 -4.152 -0.901
C 1.640 -1.118 -4.330
H 2.187 -1.005 -5.267
H -0.624 1.762 4.033
C 1.627 1.312 -1.278
C 0.537 2.236 -0.796
H 1.266 0.221 3.153
H 0.084 -1.891 -0.116

Structure: O=C(C[C@H]1CCC[C@@H]2NSC[C@H]2NC1)[C@H]1CCC[C@H]2CC[C@@H]21